**Isomers (computed, gas phase, 298.15 K, ±2 kJ/mol)**

C5H2BrN3O2

isomer: ΔH relative to the lowest isomer listed (kJ/mol)
- [N-]=[N+]=NC(=O)c1ccc(Br)o1: 0
- C#CNC(=O)c1nc(Br)no1: 95

C10H8F3N

- N#Cc1cccc(CCC(F)(F)F)c1: 0
- N#CCCc1ccc(C(F)(F)F)cc1: 15
- C[C@@H](C#N)c1ccc(C(F)(F)F)cc1: 17
- N#CC[C@@H](c1ccccc1)C(F)(F)F: 17
- N#C[C@@H](CC(F)(F)F)c1ccccc1: 21
- N#C[C@@H](CC(F)F)c1ccc(F)cc1: 66